**Enthalpies of isomers of C8H17NO (calculated, isolated molecules, 298.15 K, ±0.8 kJ/mol)**

isomer,ΔH relative to the lowest isomer listed (kJ/mol)
C/N=C(/CCCO)C(C)C,0
C/N=C(\CCCO)C(C)C,7